Conformers (computed, gas phase, atoms numbered as in the SMILES, hydrogens last, from a machine-learned potential, ±0.1 kcal/mol)

CSc1ccc2c(c1)[C@@H](C(F)F)C2:

conformer  shape                                 relative energy (kcal/mol)
1          C1-S2-C3-C4 179°; C7-C9-C10-F11 -71°  0.00
2          C1-S2-C3-C4 131°; C7-C9-C10-F11 -71°  0.90
3          C1-S2-C3-C4 -62°; C7-C9-C10-F11 -72°  1.09
4          C1-S2-C3-C4 59°; C7-C9-C10-F11 -72°   1.10
5          C1-S2-C3-C4 117°; C7-C9-C10-F11 171°  1.78

CSc1ccc2c(c1NO)CC[C@@](Cl)([C@H](C)c1nc(F)n[nH]1)C2:

conformer  shape                                                                                                relative energy (kcal/mol)
1          C1-S2-C3-C4 -101°; C7-C8-N9-O10 75°; C8-N9-O10-H30 -127°; C12-C13-C15-C16 175°; C13-C15-C17-N18 72°  0.00
2          C1-S2-C3-C4 99°; C7-C8-N9-O10 62°; C8-N9-O10-H30 -129°; C12-C13-C15-C16 173°; C13-C15-C17-N18 71°    0.49
3          C1-S2-C3-C4 -102°; C7-C8-N9-O10 75°; C8-N9-O10-H30 -128°; C12-C13-C15-C16 73°; C13-C15-C17-N18 107°  0.60
4          C1-S2-C3-C4 -102°; C7-C8-N9-O10 75°; C8-N9-O10-H30 -127°; C12-C13-C15-C16 64°; C13-C15-C17-N18 92°   0.67
5          C1-S2-C3-C4 102°; C7-C8-N9-O10 61°; C8-N9-O10-H30 -128°; C12-C13-C15-C16 56°; C13-C15-C17-N18 81°    1.30

CSc1ccc2ccc(/N=N/[C@@H]3CCCNC3)cc2c1:

conformer  shape                                                                                relative energy (kcal/mol)
1          C1-S2-C3-C4 180°; C8-C9-N10-N11 1°; N10-N11-C12-C13 -121°; N11 on C12 equatorial     0.00
2          C1-S2-C3-C4 -179°; C8-C9-N10-N11 170°; N10-N11-C12-C13 -121°; N11 on C12 equatorial  1.00
3          C1-S2-C3-C4 -2°; C8-C9-N10-N11 0°; N10-N11-C12-C13 -122°; N11 on C12 equatorial      1.15
4          C1-S2-C3-C4 55°; C8-C9-N10-N11 1°; N10-N11-C12-C13 -122°; N11 on C12 equatorial      1.38
5          C1-S2-C3-C4 113°; C8-C9-N10-N11 159°; N10-N11-C12-C13 -132°; N11 on C12 equatorial   3.14

CSc1ccc2ccccc2c1N:

conformer  shape                                   relative energy (kcal/mol)
1          C1-S2-C3-C4 106°; C11-C12-N13-H23 162°  0.00
2          C1-S2-C3-C4 69°; C11-C12-N13-H23 -37°   0.94